Computed geometry (gas phase, Å, at the energy minimum)

O=C(O)[C@H](NB(O)O)Oc1ccccc1, C8H10BNO5:

25
C8H10BNO5
C 1.2723 -1.7491 0.9913
O 0.9288 3.1245 0.8854
H -0.1740 4.5439 2.4771
C 1.6796 -3.0097 0.5896
H -1.9500 0.3394 -0.1002
O 0.7100 1.5959 -1.4777
C -1.0306 0.9014 0.0652
C 0.0431 -2.9911 -1.1642
H -0.9251 1.5306 -3.0775
O -0.0968 0.1308 0.7975
H -0.4407 -3.4666 -2.0055
O -1.3548 1.2259 -2.2672
H -2.2135 2.0776 1.2497
C 1.0672 -3.6396 -0.4933
H -1.1827 -1.2452 -1.3149
C -0.4340 1.2681 -1.2976
N -1.3246 2.0899 0.7819
H 1.3890 -4.6216 -0.8071
B -0.3663 3.0400 1.2819
H 2.4810 -3.5028 1.1210
O -0.8502 3.9202 2.2108
H 1.1753 2.5057 0.1890
C 0.2401 -1.1044 0.3110
H 1.7372 -1.2430 1.8247
C -0.3805 -1.7209 -0.7707

Rotational constants (GHz): 1.136, 0.366, 0.317

O=C(O)[C@H](NB(O)O)c1ccc(F)cc1, C8H9BFNO4:

24
C8H9BFNO4
O -3.1958 0.5210 0.3944
C 0.0825 -0.0050 -1.3825
C -0.8657 0.1980 0.9523
C 0.7214 -1.6457 0.2564
H -3.4139 -1.7198 0.7911
C 1.5547 -1.7852 -1.9696
C 0.0067 -0.5002 -0.0815
B 0.3861 2.3994 1.1003
H 2.0721 -3.1859 -0.4428
F 2.3113 -2.4051 -2.8875
O -2.4862 -1.5259 0.9739
O 0.2562 3.7608 1.1528
H -0.4599 0.8944 -1.6403
N -0.7872 1.6304 0.9045
C 0.8575 -0.6473 -2.3387
C -2.3113 -0.2166 0.7369
H 1.6845 0.9163 1.0435
H 0.9323 -0.2785 -3.3505
O 1.6387 1.8525 1.2421
H -0.5855 -0.1959 1.9358
H 0.6631 -2.0357 1.2642
H 1.1081 4.1863 1.2510
C 1.5062 -2.3000 -0.6881
H -1.6761 2.0876 0.7823

Rotational constants (GHz): 0.762, 0.421, 0.316

O=C(O)[C@H](NBr)c1ccc(F)cc1, C8H7BrFNO2:

20
C8H7BrFNO2
O -1.7766 -1.5773 -1.8333
H -0.9222 1.6480 -0.2304
H 1.0707 3.1243 -0.4388
C 1.1763 2.0687 -0.2392
C 0.2356 -0.1262 0.1392
Br -2.9190 -2.0005 2.0169
H 1.6526 -1.7002 0.4767
H -2.4277 -1.3254 -2.5011
C 2.6354 0.1721 0.1462
C -0.9603 -1.0339 0.3282
F 3.5081 2.3156 -0.2287
C 0.0713 1.2349 -0.1166
C 2.4374 1.5174 -0.1058
H 3.6387 -0.2150 0.2411
O -2.8317 0.0625 -0.7204
C 1.5208 -0.6466 0.2719
N -1.5027 -0.7797 1.6631
C -1.9750 -0.7802 -0.7744
H -0.6386 -2.0719 0.2814
H -1.9933 0.1133 1.6240

Rotational constants (GHz): 1.256, 0.268, 0.247

O=C(O)[C@H](NC(F)F)B(O)O, C3H6BF2NO4:

17
C3H6BF2NO4
F 2.1731 -0.5721 -1.3075
C -0.8945 -0.5561 -1.0867
H -1.1216 -2.3156 -1.6554
H 0.2017 1.1629 -0.6562
O -0.8771 1.1657 2.2115
F 2.5785 1.0950 0.0048
H 0.7359 -1.2677 0.8677
H 2.9309 -0.8032 0.5216
O -2.4817 1.3368 0.5256
O -1.7432 -0.1363 -1.8366
H 0.0226 0.8491 2.3409
N 0.9292 -0.3052 0.6303
O -0.5718 -1.8559 -1.0078
C -0.1835 0.3115 -0.0899
H -2.6339 1.1268 -0.4021
C 2.1864 -0.2000 0.0095
B -1.2509 0.9642 0.9302

Rotational constants (GHz): 1.367, 0.880, 0.624

O=C(O)[C@H](NC(F)F)Oc1ccccc1, C9H9F2NO3:

24
C9H9F2NO3
H 3.2098 -0.2785 2.4602
H -1.2114 -2.0577 -2.1746
H 2.7404 2.1139 2.8951
H -0.8049 0.6643 -1.1804
H -4.0817 0.5185 -0.1660
H -0.9914 1.7460 0.8125
C 2.0352 1.5152 2.3373
O -0.6549 -0.8384 0.2244
C 0.2261 -0.0217 0.9006
C 0.6218 -1.2135 -2.4344
F 0.7891 -1.6604 -3.6978
N -0.7453 -1.1604 -2.1377
O -3.1302 0.6500 -0.2666
H 1.5867 -1.6439 1.1558
F 1.3140 -2.0913 -1.6472
C -2.6559 -0.4179 -0.9247
O -3.3344 -1.3183 -1.3327
C -1.1399 -0.3626 -1.0341
C 1.3977 -0.6027 1.3709
C 0.8592 2.0834 1.8626
H 0.6420 3.1237 2.0596
C 2.2974 0.1703 2.0943
H 1.0880 -0.2354 -2.3254
C -0.0575 1.3175 1.1484

Rotational constants (GHz): 0.743, 0.452, 0.312